A relaxed molecule: calculated positions (Å); atoms in the order of the SMILES, hydrogens last

25
C9H12FNO2
O -2.26 1.93 -0.36
C -2.22 0.77 0.44
C -2.70 1.08 1.84
F -3.97 1.63 1.74
C -0.78 0.29 0.45
O -0.75 -0.83 1.32
C -0.30 -0.06 -0.95
C 1.14 -0.50 -0.92
C 2.17 0.44 -0.86
C 3.49 0.00 -0.77
N 3.84 -1.29 -0.73
C 2.85 -2.18 -0.79
C 1.50 -1.84 -0.88
H -3.12 2.33 -0.24
H -2.86 -0.02 0.02
H -2.06 1.83 2.31
H -2.75 0.19 2.46
H -0.16 1.10 0.85
H 0.14 -1.20 1.31
H -0.42 0.81 -1.58
H -0.93 -0.86 -1.34
H 1.96 1.50 -0.89
H 4.30 0.71 -0.73
H 3.14 -3.22 -0.76
H 0.75 -2.61 -0.93

Bonds of each atom but hydrogen, with their lengths:
O1: C2 1.41, H14 0.96
C2: O1 1.41, C3 1.51, C5 1.52, H15 1.10
C3: C2 1.51, F4 1.39, H16 1.09, H17 1.09
F4: C3 1.39
C5: C2 1.52, O6 1.42, C7 1.52, H18 1.10
O6: C5 1.42, H19 0.96
C7: C5 1.52, C8 1.51, H20 1.08, H21 1.09
C8: C7 1.51, C9 1.40, C13 1.39
C9: C8 1.40, C10 1.39, H22 1.08
C10: C9 1.39, N11 1.34, H23 1.08
N11: C10 1.34, C12 1.33
C12: N11 1.33, C13 1.40, H24 1.08
C13: C8 1.39, C12 1.40, H25 1.08

Aromatic bonds: C8:C9, C8:C13, C9:C10, C10:N11, N11:C12, C12:C13

C2 [C@H]: H15, C3, C5 anticlockwise seen from O1
C5 [C@@H]: H18, O6, C7 clockwise seen from C2

SMILES: O[C@H](CF)[C@@H](O)Cc1ccncc1